**Bond dissociation enthalpies of O=C(O)C=CCc1ccncc1, computed (isolated molecules, 298.15 K, machine-learned potential, ±0.02 eV)**

bond  radicals formed                              bond dissociation enthalpy (eV)
C-H   O=C(O)C=C[CH]c1ccncc1 + [H] (hydrogen atom)  3.508
C-C   [CH2]C=CC(=O)O + [c]1ccncc1                  3.733
C-C   [CH]=CC(=O)O + [CH2]c1ccncc1                 3.975
C-C   O=[C]O + [CH]=CCc1ccncc1                     4.581
C-H   O=C(O)C=CCc1c[c]ncc1 + [H] (hydrogen atom)   4.659
C-O   O=[C]C=CCc1ccncc1 + [OH] (hydroxyl radical)  4.723
C-H   O=C(O)C=[C]Cc1ccncc1 + [H] (hydrogen atom)   4.731
O-H   [O]C(=O)C=CCc1ccncc1 + [H] (hydrogen atom)   4.756
C-H   O=C(O)[C]=CCc1ccncc1 + [H] (hydrogen atom)   4.881
C-H   O=C(O)C=CCc1[c]cncc1 + [H] (hydrogen atom)   4.916